Tautomers (calculated, isolated molecules, 298.15 K, from a machine-learned potential, ±3 kJ/mol):

tautomer A	tautomer B	ΔH (A to B) (kJ/mol)	ΔG (A to B) (kJ/mol)
CCNC(=O)c1cccc(C(=N)O)c1	CCNC(=O)c1cccc(C(N)=O)c1	-49.1	-50.1
CCN=C(O)c1cccc(C(N)=O)c1	CCNC(=O)c1cccc(C(N)=O)c1	-57.0	-57.0
CCN=C(O)c1cccc(C(=N)O)c1	CCNC(=O)c1cccc(C(N)=O)c1	-105.4	-106.9
c1[nH]nc2c1NCCC2	c1n[nH]c2c1NCCC2	2.3	2.4